Reaction energies, calculated (gas phase, 298.15 K, ±0.03 eV):

reaction: heat of reaction (eV)
- OCC(Cl)Cc1ccccc1 + ClCl -> OCC(Cl)Cc1ccccc1Cl + Cl: -1.275
- OCC(Cl)Cc1ccccc1 -> O=CC(Cl)Cc1ccccc1 + [H][H]: 0.950
- OCC(Cl)c1ccc(F)cc1 + ClCl -> OCC(Cl)(Cl)c1ccc(F)cc1 + Cl: -1.115
- OCC(Cl)c1ccc(F)cc1 -> O=CC(Cl)c1ccc(F)cc1 + [H][H]: 0.933
- OCC(Cl)c1ccco1 + O -> OCC(O)c1ccco1 + Cl: 0.173
- OCC(Cl)c1ccco1 + C -> CCO + ClCc1ccco1: 0.317
- OCC(S)Cl + O -> OCC(O)S + Cl: 0.065
- OCC(S)Cl + ClCl -> OCC(S)(Cl)Cl + Cl: -1.098
- OCC([SiH3])Cl + ClCl -> OCC([SiH3])(Cl)Cl + Cl: -1.198
- OCC([SiH3])Cl + C -> CCO + [SiH3]CCl: 0.229
- OCCC(Cl)Cc1cccs1 + O[N+](=O)[O-] -> O=[N+]([O-])c1csc(CC(Cl)CCO)c1 + O: -1.256
- OCCC(Cl)Cc1cccs1 -> OCCC=Cc1cccs1 + Cl: 0.511